## Geometry (calculated, gas phase, Å, at the energy minimum)

### O/N=C/CS[C@@]12CC[C@H](Cl)N[C@@H]1SCNc1ncnnc12, C11H15ClN6OS2

Rotational constants (GHz): 0.268, 0.216, 0.176

36
C11H15ClN6OS2
H 0.3986 3.4827 -0.0258
H 2.9814 2.8888 0.5367
H -1.8760 -1.1028 0.5221
C 1.0491 -2.2727 1.2978
C 1.0157 0.4454 -0.5282
S 0.5933 -0.6214 1.9080
C -0.1518 0.1479 0.4099
C 2.0834 1.3764 -0.3218
H -3.4228 0.9313 -0.1883
C -1.1790 -0.7838 -0.2573
N 2.2090 -0.4853 -2.3011
H 1.3141 4.1368 1.3425
N 2.0997 2.4004 0.5767
C -0.0169 -3.2913 1.5135
H -0.7030 -1.6714 -0.6576
H -2.0543 2.8657 0.1459
H 4.1268 0.1813 -2.5306
H 1.9344 -2.5350 1.8778
H -1.7458 0.8648 1.5936
S -0.2014 2.4985 2.0453
C -2.5891 1.1838 -0.8523
C 3.2151 0.3020 -1.9624
H -0.4375 -3.4313 2.5061
H 1.3328 -2.2255 0.2467
N -1.6045 2.0231 -0.1947
H -1.2441 0.2010 -2.1787
C 0.9543 3.2242 0.8756
Cl -3.3271 2.1266 -2.1767
O -1.4177 -4.8842 0.9275
C -1.9310 -0.0690 -1.3790
N 1.1187 -0.4147 -1.5314
H -1.6195 -5.3478 0.1116
N 3.2056 1.2391 -1.0183
H -2.6925 -0.7279 -1.7941
N -0.4214 -3.9838 0.5256
C -0.9967 1.3282 0.9354

### O/N=C\CS[C@@]12CC[C@@H](Cl)N[C@@H]1SCNc1ncnnc12, C11H15ClN6OS2

Rotational constants (GHz): 0.323, 0.231, 0.166

36
C11H15ClN6OS2
N -2.6917 -0.8584 -1.3127
N -0.2690 1.8384 -1.7573
C -2.6367 -1.3906 0.0375
H 1.9957 1.4589 3.7439
N -0.9226 2.5518 -2.6776
H -2.5148 2.5576 -3.9590
H -3.6497 -1.6696 0.3224
Cl 1.3771 -3.3549 2.6132
C -2.0313 2.0136 -3.1597
C 0.3901 -1.5280 -0.9112
C -0.3152 -0.0909 1.1021
H 1.3432 -0.6386 2.0909
H -3.5942 -0.9122 -1.7598
C -0.7370 0.6872 -1.3061
H 0.9774 -1.4542 -1.8280
H -2.0299 -2.2914 0.0842
C 0.1793 -0.0925 -0.3711
C 1.7927 2.2718 0.2289
H 3.8396 3.0070 0.7653
C 0.4611 -2.3507 1.4552
H 0.8558 2.4031 0.7635
O 1.8322 1.5919 2.8070
C 2.9460 2.5284 1.1429
C 1.1008 -2.4521 0.0822
N -2.6203 0.8962 -2.7428
H 2.1507 -2.1762 0.1760
H 1.0582 -3.4804 -0.2766
H -0.5666 -1.9547 -1.2046
H -0.5496 -2.7573 1.4563
S -2.1232 -0.2267 1.3061
H -0.1402 0.9012 1.5152
H 1.8000 2.9458 -0.6208
S 1.8930 0.5648 -0.3980
C -2.0131 0.2366 -1.7622
N 0.4027 -1.0044 1.9717
N 3.0097 2.2297 2.3827

### O/N=C\CS[C@@H]1CCCc2ncc3c(c21)OCCC3, C14H18N2O2S

Rotational constants (GHz): 0.476, 0.300, 0.210

37
C14H18N2O2S
C -0.5311 0.6294 -0.3077
C -1.0200 -2.0910 2.0454
C -1.1785 -0.2699 0.5516
C 0.9172 0.4187 -0.6573
O -0.4564 -1.3341 0.9728
H 1.2617 3.0934 -0.9574
C -1.2706 1.7000 -0.8061
C 3.4525 0.0717 0.4582
C 1.3184 1.1808 -1.9145
H -2.6217 -2.8864 0.8822
H -1.0434 3.6681 -1.5449
N 3.2410 -2.2224 -0.4632
H 3.8665 0.3817 -0.4958
H -0.8642 -1.5384 2.9766
H 3.0281 -1.8618 1.4716
C 0.8403 2.6233 -1.8480
H 1.1021 -0.6493 -0.7751
H 0.8623 0.6806 -2.7751
C -0.6794 2.6717 -1.7926
C -3.2366 -1.0292 1.7995
H -4.2615 -1.1598 1.4516
H -0.4369 -3.0073 2.0792
C -3.1327 1.0480 0.3440
N -2.5578 1.9112 -0.4855
H -2.8664 -3.0020 2.6248
H -4.1741 1.2391 0.5831
O 3.4982 -1.5737 -1.6863
H -3.2942 -0.6224 2.8123
C 3.2473 -1.4033 0.5159
H 1.1992 3.1856 -2.7100
H 3.4677 -2.3047 -2.3070
H 4.1260 0.3851 1.2550
C -2.4938 -2.3581 1.8284
C -2.5102 -0.0663 0.8999
H 2.3981 1.1221 -2.0501
H -1.0931 2.4284 -2.7759
S 1.8963 0.9412 0.8003

### O/N=C\CSc1cncc(F)n1, C6H6FN3OS

Rotational constants (GHz): 1.600, 0.476, 0.395

18
C6H6FN3OS
H 4.0179 0.1213 1.6531
C 2.9584 0.2260 1.4759
H -4.0300 -1.8830 -1.4152
N -2.2205 -1.6317 -1.7575
C 0.8451 0.5037 2.2678
H -0.7067 1.2863 -1.4812
H 0.1800 0.6293 3.1114
N 1.1571 0.3290 -0.0874
H -0.3227 -1.0804 -1.9861
H -2.4592 1.0010 -1.3207
N 2.1407 0.3785 2.5202
O -3.4398 -1.1406 -1.2706
S -1.3809 0.6566 0.7176
C 0.3436 0.4799 0.9585
F 3.2497 0.0568 -0.8419
C -1.4683 0.6171 -1.0922
C -1.2965 -0.7577 -1.6474
C 2.4321 0.2079 0.1958

### O/N=C/Cc1ccc2c[nH]cc2c1, C10H10N2O

Rotational constants (GHz): 2.473, 0.361, 0.335

23
C10H10N2O
C 1.1616 -3.1754 0.5947
C 1.1957 0.4245 0.2440
C 1.5519 -0.9476 0.3491
N 2.4996 -2.9422 0.4677
H 1.9595 1.1811 0.1143
H 3.7764 -1.2543 0.2078
H 0.3232 2.8621 0.1720
C -0.5580 2.2191 0.2017
H 3.2002 -3.6595 0.4848
H -1.6140 -2.2836 0.7270
C 2.7693 -1.6122 0.3187
C -0.1226 0.7786 0.3148
H -0.9353 2.2688 -2.0096
H -1.1576 2.5084 1.0652
C 0.5291 -1.9426 0.5248
H 0.7745 -4.1700 0.7204
H -4.0755 3.2063 -1.9715
N -2.5881 2.8107 -0.9210
H -2.1684 0.1030 0.5333
C -1.3737 2.4450 -1.0296
C -0.8336 -1.5469 0.5935
O -3.1779 2.9478 -2.1896
C -1.1364 -0.2208 0.4876

### O/N=C\Cc1ccc2c[nH]cc2c1, C10H10N2O

Rotational constants (GHz): 2.807, 0.352, 0.324

23
C10H10N2O
C 1.2933 -1.7344 0.0829
H -2.0144 3.8797 0.7034
H -0.6356 1.7869 2.4370
O 2.2874 -4.1573 0.4474
H 2.2409 -1.6340 0.6179
C -0.4432 1.3432 1.4698
H -2.2471 3.9844 -1.7729
C -0.6301 1.3636 -0.9939
H 0.6183 -0.3136 2.2607
H -1.2133 2.1039 -3.0361
C -1.6166 3.1351 0.0388
C 0.5232 -2.8616 0.7066
C -1.1871 2.1828 -1.9648
C 0.2530 0.1738 1.3652
H 2.4926 -5.0715 0.6534
C 0.0960 0.1434 -1.0592
N -1.7690 3.2320 -1.3131
N 0.9609 -4.0440 0.9004
C 0.5315 -0.4391 0.0981
H -0.4983 -2.7079 1.0316
H 0.3047 -0.3198 -2.0154
H 1.5567 -2.0153 -0.9385
C -0.9038 1.9696 0.2810